Reaction thermochemistry, computed (gas phase, 298.15 K, from a machine-learned potential, ±0.5 kcal/mol)

reaction,type,heat of reaction (kcal/mol),Gibbs energy of reaction (kcal/mol),log10 K
COC(N)C[SiH3] -> COC(=N)C[SiH3] + [H][H],reverse of the hydrogenation of the C=N bond,12.2,3.3,-2.4
CC[SiH3] + COC=N -> COC(=N)C[SiH3] + C,reverse of the exchange of groups with methane,-9.5,-7.8,5.7
CC + COC(=O)COC=N -> COC(=O)COC(C)=N + C,reverse of the exchange of groups with methane,-9.2,-8.6,6.3
COC(=O)C(Cl)OC(C)=N + Cl -> COC(=O)COC(C)=N + ClCl,reverse of the chlorination of a saturated carbon,26.0,25.5,-18.7
COCC(N)OC -> COCC(=N)OC + [H][H],reverse of the hydrogenation of the C=N bond,12.3,3.9,-2.9
CCOC + COC=N -> COCC(=N)OC + C,reverse of the exchange of groups with methane,-7.0,-5.2,3.8